Computed reaction enthalpies from bond strengths (isolated molecules, 298.15 K, bond dissociation enthalpies in kcal/mol, machine-learned potential, ±0.6 kcal/mol)

COOc1ccc(C(C)C)cc1 + chlorine (ClCl) → hydrogen chloride (Cl) + COOc1ccc(C(C)C)c(Cl)c1: ΔH -29.0 kcal/mol
  broken: H-C in COOc1ccc(C(C)C)cc1 111.9, Cl-Cl in chlorine (ClCl) 57.8
  formed: H-Cl in hydrogen chloride (Cl) 103.0, C-Cl in COOc1ccc(C(C)C)c(Cl)c1 95.7

2-(4-methoxyphenyl)furan (COc1ccc(-c2ccco2)cc1) + hydrogen ([H][H]) → anisole (COc1ccccc1) + furan (c1ccoc1): ΔH -0.9 kcal/mol
  broken: C-C in 2-(4-methoxyphenyl)furan (COc1ccc(-c2ccco2)cc1) 128.6, H-H in hydrogen ([H][H]) 104.1
  formed: C-H in anisole (COc1ccccc1) 113.7, C-H in furan (c1ccoc1) 119.9

COc1ccc(B(O)O)cc1 + hydrogen chloride (Cl) → OB(O)c1ccc(OCCl)cc1 + hydrogen ([H][H]): ΔH 14.3 kcal/mol
  broken: C-H in COc1ccc(B(O)O)cc1 97.9, Cl-H in hydrogen chloride (Cl) 103.0
  formed: C-Cl in OB(O)c1ccc(OCCl)cc1 82.5, H-H in hydrogen ([H][H]) 104.1

COc1ccc(C(C)(C)C)cc1 + chlorine (ClCl) → chloromethane (CCl) + COc1ccc(C(C)(C)Cl)cc1: ΔH -23.3 kcal/mol
  broken: C-C in COc1ccc(C(C)(C)C)cc1 75.6, Cl-Cl in chlorine (ClCl) 57.8
  formed: C-Cl in chloromethane (CCl) 83.6, C-Cl in COc1ccc(C(C)(C)Cl)cc1 73.1